**Electron affinities of radicals, computed (isolated molecules, 298.15 K, ±0.5 kcal/mol)**

radical: anion | electron affinity (kcal/mol)
- O=C([C]1CO1)C1CCC1: O=C([C-]1CO1)C1CCC1 | 35.3
- Nc1ccc(C(=O)[C]2CO2)cc1: Nc1ccc(C(=O)[C-]2CO2)cc1 | 36.8
- O=C([C]1CCC1)C1CO1: O=C([C-]1CCC1)C1CO1 | 37.6
- Cc1ccc(C(=O)[C]2CO2)cc1: Cc1ccc(C(=O)[C-]2CO2)cc1 | 39.1
- O=C(B(O)O)[C]1CO1: O=C(B(O)O)[C-]1CO1 | 46.3
- O=C([C]1CO1)C(F)F: O=C([C-]1CO1)C(F)F | 46.8
- NC(=O)C(=O)[C]1CO1: NC(=O)C(=O)[C-]1CO1 | 46.9
- O=C([C](F)F)C1CO1: O=C([C-](F)F)C1CO1 | 48.0
- [NH]c1ccc(C(=O)C2CO2)cc1: [NH-]c1ccc(C(=O)C2CO2)cc1 | 59.3
- [O]B(O)C(=O)C1CO1: O=C(B([O-])O)C1CO1 | 78.1
- [NH]C(=O)C(=O)C1CO1: [NH-]C(=O)C(=O)C1CO1 | 80.9